## Enthalpies of isomers of C11H15NO2 (computed, isolated molecules, 298.15 K, ±0.2 kcal/mol)

isomer: enthalpy above the lowest of these (kcal/mol)
CN(C)[C@@H]1CC[C@H](c2ccco2)C1=O: 0.0
CN(C)[C@@H]1CC[C@@H](c2ccco2)C1=O: 0.0